**Calculated bond dissociation enthalpies (isolated molecules, 298.15 K, machine-learned potential, ±0.5 kcal/mol)**

COC(=O)CS(=O)(=O)NCSC:

bond: radicals formed; bond dissociation enthalpy (kcal/mol)
- C-S: [CH2]NS(=O)(=O)CC(=O)OC + C[S]; 68.6
- C-S: [CH2]C(=O)OC + CSCN[S](=O)=O; 68.8
- C-S: COC(=O)CS(=O)(=O)NC[S] + methyl radical, [CH3]; 74.0
- N-S: COC(=O)C[S](=O)=O + CSC[NH]; 76.9
- C-N: COC(=O)CS([NH])(=O)=O + [CH2]SC; 84.2
- C-O: methyl radical, [CH3] + CSCNS(=O)(=O)CC([O])=O; 89.1
- C-H: COC(=O)CS(=O)(=O)N[CH]SC + hydrogen atom, [H]; 91.5
- C-C: CO[C]=O + [CH2]S(=O)(=O)NCSC; 93.5
- C-H: [CH2]SCNS(=O)(=O)CC(=O)OC + hydrogen atom, [H]; 95.5
- C-H: COC(=O)[CH]S(=O)(=O)NCSC + hydrogen atom, [H]; 98.8
- C-H: [CH2]OC(=O)CS(=O)(=O)NCSC + hydrogen atom, [H]; 100.4
- C-O: methoxy radical, C[O] + CSCNS(=O)(=O)C[C]=O; 101.6
- N-H: COC(=O)CS(=O)(=O)[N]CSC + hydrogen atom, [H]; 103.3

C#CCC=CC(=O)C[N+](=O)[O-]:

- C-N: C#CCC=CC([CH2])=O + O=[N+][O-]; 50.7
- C-H: C#C[CH]C=CC(=O)C[N+](=O)[O-] + hydrogen atom, [H]; 76.5
- C-C: C#CCC=C[C]=O + [CH2][N+](=O)[O-]; 79.7
- C-C: C#C[CH2] + [CH]=CC(=O)C[N+](=O)[O-]; 90.3
- C-H: C#CCC=CC(=O)[CH][N+](=O)[O-] + hydrogen atom, [H]; 98.2
- C-C: [CH]=CCC#C + O=[C]C[N+](=O)[O-]; 99.2
- C-C: [C]#C + [CH2]C=CC(=O)C[N+](=O)[O-]; 106.5
- C-H: C#CC[C]=CC(=O)C[N+](=O)[O-] + hydrogen atom, [H]; 109.4
- C-H: C#CCC=[C]C(=O)C[N+](=O)[O-] + hydrogen atom, [H]; 109.8
- C-H: [C]#CCC=CC(=O)C[N+](=O)[O-] + hydrogen atom, [H]; 133.8

COc1cccnc1SC:

- C-O: methyl radical, [CH3] + CSc1ncccc1[O]; 60.6
- C-S: COc1cccnc1[S] + methyl radical, [CH3]; 74.1
- C-S: COc1[c]nccc1 + C[S]; 82.7
- C-H: [CH2]Sc1ncccc1OC + hydrogen atom, [H]; 94.6
- C-H: [CH2]Oc1cccnc1SC + hydrogen atom, [H]; 98.0
- C-O: methoxy radical, C[O] + CSc1[c]cccn1; 101.9
- C-H: COc1cc[c]nc1SC + hydrogen atom, [H]; 108.9
- C-H: COc1[c]ccnc1SC + hydrogen atom, [H]; 112.3
- C-H: COc1c[c]cnc1SC + hydrogen atom, [H]; 113.5

COC(C)(OC)c1ccco1:

- C-O: methoxy radical, C[O] + CO[C](C)c1ccco1; 77.6
- C-C: CO[C](OC)c1ccco1 + methyl radical, [CH3]; 80.7
- C-O: methyl radical, [CH3] + COC(C)([O])c1ccco1; 85.2
- C-H: [CH2]OC(C)(OC)c1ccco1 + hydrogen atom, [H]; 96.5
- C-H: [CH2]C(OC)(OC)c1ccco1 + hydrogen atom, [H]; 103.4
- C-C: CO[C](C)OC + [c]1ccco1; 107.9
- C-H: COC(C)(OC)c1c[c]co1 + hydrogen atom, [H]; 119.7
- C-H: COC(C)(OC)c1cc[c]o1 + hydrogen atom, [H]; 119.7
- C-H: COC(C)(OC)c1[c]cco1 + hydrogen atom, [H]; 120.7

O=C(O)COC(=O)c1cccc(Br)c1:

- C-Br: O=C(O)COC(=O)c1c[c]ccc1 + bromine atom, [Br]; 81.9
- C-O: [CH2]C(=O)O + [O]C(=O)c1cccc(Br)c1; 83.2
- C-C: O=[C]O + [CH2]OC(=O)c1cccc(Br)c1; 89.4
- C-H: O=C(O)[CH]OC(=O)c1cccc(Br)c1 + hydrogen atom, [H]; 92.4
- C-O: [O]CC(=O)O + O=[C]c1cccc(Br)c1; 101.5
- C-C: O=[C]OCC(=O)O + Brc1c[c]ccc1; 108.7
- C-O: O=[C]COC(=O)c1cccc(Br)c1 + hydroxyl radical, [OH]; 109.2
- O-H: [O]C(=O)COC(=O)c1cccc(Br)c1 + hydrogen atom, [H]; 111.5
- C-H: O=C(O)COC(=O)c1c[c]cc(Br)c1 + hydrogen atom, [H]; 113.2
- C-H: O=C(O)COC(=O)c1cc[c]c(Br)c1 + hydrogen atom, [H]; 114.2
- C-H: O=C(O)COC(=O)c1[c]ccc(Br)c1 + hydrogen atom, [H]; 114.5
- C-H: O=C(O)COC(=O)c1[c]c(Br)ccc1 + hydrogen atom, [H]; 115.1

CC(=O)CC=CC(=O)CNC(C)=O:

- C-C: acetyl radical, C[C]=O + [CH2]C=CC(=O)CNC(C)=O; 65.4
- C-C: CC(=O)CC=C[C]=O + [CH2]NC(C)=O; 78.9
- C-H: CC(=O)[CH]C=CC(=O)CNC(C)=O + hydrogen atom, [H]; 80.1
- C-H: CC(=O)CC=CC(=O)[CH]NC(C)=O + hydrogen atom, [H]; 80.4
- C-C: methyl radical, [CH3] + CC(=O)NCC(=O)C=CC[C]=O; 85.3
- C-C: CC(=O)CC=CC(=O)CN[C]=O + methyl radical, [CH3]; 89.2
- C-N: [CH2]C(=O)C=CCC(C)=O + CC([NH])=O; 91.6
- C-C: [CH2]C(C)=O + [CH]=CC(=O)CNC(C)=O; 95.9
- C-H: [CH2]C(=O)CC=CC(=O)CNC(C)=O + hydrogen atom, [H]; 96.4
- C-N: CC(=O)CC=CC(=O)C[NH] + acetyl radical, C[C]=O; 97.4
- C-H: [CH2]C(=O)NCC(=O)C=CCC(C)=O + hydrogen atom, [H]; 98.6
- C-C: [CH]=CCC(C)=O + CC(=O)NC[C]=O; 99.4
- C-H: CC(=O)C[C]=CC(=O)CNC(C)=O + hydrogen atom, [H]; 108.3
- C-H: CC(=O)CC=[C]C(=O)CNC(C)=O + hydrogen atom, [H]; 109.2
- N-H: CC(=O)CC=CC(=O)C[N]C(C)=O + hydrogen atom, [H]; 111.5